## Electron affinities of radicals (computed, isolated molecules, 298.15 K, machine-learned potential, ±0.5 kcal/mol)

| radical | anion | electron affinity (kcal/mol) |
| --- | --- | --- |
| COC1CCN(C[NH])C(=O)C1 | COC1CCN(C[NH-])C(=O)C1 | 31.5 |
| COC1[CH]C(=O)N(CN)CC1 | COC1[CH-]C(=O)N(CN)CC1 | 45.2 |